Computed positions (Å), relaxed molecules. Atoms in the order of the SMILES, hydrogens last

Positions:
C1 -1.01 -1.41 1.77
C2 -0.78 -0.20 1.24
C3 -1.28 1.05 1.90
C4 0.01 -0.04 0.00
C5 0.54 1.14 -0.38
C6 1.33 1.25 -1.59
O7 1.85 2.26 -2.01
N8 1.46 0.05 -2.29
C9 0.91 -1.17 -1.96
O10 1.03 -2.17 -2.64
N11 0.20 -1.16 -0.78
H12 -0.62 -2.32 1.35
H13 -1.59 -1.50 2.68
H14 -0.45 1.67 2.25
H15 -1.90 0.80 2.75
H16 -1.86 1.66 1.21
H17 0.42 2.04 0.20
H18 1.99 0.07 -3.15
H19 -0.27 -2.02 -0.57

Bonds of each atom but hydrogen, with their lengths:
C1: C2 1.34, H12 1.08, H13 1.08
C2: C1 1.34, C3 1.50, C4 1.48
C3: C2 1.50, H14 1.09, H15 1.08, H16 1.09
C4: C2 1.48, C5 1.35, N11 1.38
C5: C4 1.35, C6 1.45, H17 1.08
C6: C5 1.45, O7 1.21, N8 1.40
O7: C6 1.21
N8: C6 1.40, C9 1.38, H18 1.01
C9: N8 1.38, O10 1.22, N11 1.38
O10: C9 1.22
N11: C4 1.38, C9 1.38, H19 1.00

Double bonds: C1=C2, C6=O7, C9=O10
Aromatic bonds: C4:C5, C4:N11, C5:C6, C6:N8, N8:C9, C9:N11

SMILES: C=C(C)c1cc(=O)[nH]c(=O)[nH]1


Positions:
F1 0.34 3.84 2.12
C2 -0.30 3.09 1.22
F3 -0.49 3.82 0.14
F4 -1.48 2.77 1.73
O5 0.42 1.99 0.89
B6 0.73 1.04 1.83
C7 1.59 -0.17 1.37
C8 1.71 -0.41 -0.14
C9 0.40 -0.88 -0.74
C10 -0.39 -0.04 -1.51
C11 -1.60 -0.48 -2.03
C12 -2.04 -1.77 -1.78
C13 -1.26 -2.63 -1.01
C14 -0.05 -2.18 -0.50
H15 0.36 1.20 2.95
H16 1.24 -1.08 1.87
H17 2.59 0.00 1.80
H18 2.48 -1.16 -0.33
H19 2.02 0.51 -0.64
H20 -0.05 0.97 -1.71
H21 -2.20 0.19 -2.64
H22 -2.98 -2.12 -2.18
H23 -1.59 -3.64 -0.81
H24 0.56 -2.85 0.10

Bonds of each atom but hydrogen, with their lengths:
F1: C2 1.33
C2: F1 1.33, F3 1.32, F4 1.32, O5 1.36
F3: C2 1.32
F4: C2 1.32
O5: C2 1.36, B6 1.37
B6: O5 1.37, C7 1.55, H15 1.19
C7: B6 1.55, C8 1.53, H16 1.10, H17 1.10
C8: C7 1.53, C9 1.52, H18 1.09, H19 1.09
C9: C8 1.52, C10 1.39, C14 1.40
C10: C9 1.39, C11 1.39, H20 1.08
C11: C10 1.39, C12 1.39, H21 1.09
C12: C11 1.39, C13 1.39, H22 1.08
C13: C12 1.39, C14 1.39, H23 1.08
C14: C9 1.40, C13 1.39, H24 1.09

Aromatic bonds: C9:C10, C9:C14, C10:C11, C11:C12, C12:C13, C13:C14

SMILES: FC(F)(F)OBCCc1ccccc1


Positions:
C1 -0.97 4.97 -3.04
O2 -1.29 4.39 -1.76
C3 -0.97 3.10 -1.64
O4 -0.44 2.44 -2.49
C5 -1.39 2.59 -0.27
O6 -0.91 1.30 -0.01
C7 -1.52 0.31 -0.70
C8 -1.22 -0.99 -0.56
C9 -0.21 -1.62 0.29
C10 -0.15 -3.02 0.31
C11 0.78 -3.69 1.09
C12 1.67 -2.96 1.87
C13 2.65 -3.67 2.76
F14 2.22 -3.70 4.03
F15 2.85 -4.93 2.39
F16 3.84 -3.06 2.77
C17 1.63 -1.57 1.86
C18 0.70 -0.91 1.08
H19 -1.48 4.43 -3.83
H20 0.10 4.92 -3.21
H21 -1.31 6.00 -2.98
H22 -2.48 2.64 -0.21
H23 -0.98 3.25 0.49
H24 -2.30 0.62 -1.38
H25 -1.82 -1.66 -1.17
H26 -0.84 -3.58 -0.30
H27 0.81 -4.77 1.09
H28 2.33 -1.01 2.46
H29 0.69 0.17 1.07

Bonds of each atom but hydrogen, with their lengths:
C1: O2 1.44, H19 1.08, H20 1.08, H21 1.09
O2: C1 1.44, C3 1.33
C3: O2 1.33, O4 1.20, C5 1.52
O4: C3 1.20
C5: C3 1.52, O6 1.40, H22 1.09, H23 1.09
O6: C5 1.40, C7 1.35
C7: O6 1.35, C8 1.34, H24 1.08
C8: C7 1.34, C9 1.46, H25 1.09
C9: C8 1.46, C10 1.40, C18 1.40
C10: C9 1.40, C11 1.39, H26 1.08
C11: C10 1.39, C12 1.39, H27 1.08
C12: C11 1.39, C13 1.50, C17 1.39
C13: C12 1.50, F14 1.34, F15 1.33, F16 1.34
F14: C13 1.34
F15: C13 1.33
F16: C13 1.34
C17: C12 1.39, C18 1.38, H28 1.08
C18: C9 1.40, C17 1.38, H29 1.08

Double bonds: C3=O4, C7=C8
Aromatic bonds: C9:C10, C9:C18, C10:C11, C11:C12, C12:C17, C17:C18

SMILES: COC(=O)CO/C=C\c1ccc(C(F)(F)F)cc1


Positions:
C1 -0.05 2.72 2.23
C2 -0.04 1.47 1.39
C3 -1.22 0.95 0.87
C4 -1.21 -0.23 0.13
C5 -0.03 -0.92 -0.12
C6 -0.01 -2.15 -0.98
C7 0.35 -1.81 -2.42
O8 -0.60 -0.94 -3.02
C9 1.16 -0.38 0.40
C10 1.15 0.79 1.14
H11 0.88 3.28 2.12
H12 -0.88 3.37 1.95
H13 -0.17 2.48 3.29
H14 -2.16 1.46 1.05
H15 -2.14 -0.62 -0.26
H16 0.73 -2.86 -0.60
H17 -0.98 -2.63 -0.96
H18 0.35 -2.71 -3.03
H19 1.35 -1.37 -2.46
H20 -0.65 -0.15 -2.48
H21 2.09 -0.90 0.22
H22 2.08 1.18 1.54

Bonds of each atom but hydrogen, with their lengths:
C1: C2 1.51, H11 1.09, H12 1.09, H13 1.09
C2: C1 1.51, C3 1.39, C10 1.39
C3: C2 1.39, C4 1.39, H14 1.08
C4: C3 1.39, C5 1.39, H15 1.08
C5: C4 1.39, C6 1.50, C9 1.41
C6: C5 1.50, C7 1.52, H16 1.09, H17 1.08
C7: C6 1.52, O8 1.42, H18 1.09, H19 1.09
O8: C7 1.42, H20 0.96
C9: C5 1.41, C10 1.38, H21 1.08
C10: C2 1.39, C9 1.38, H22 1.08

Aromatic bonds: C2:C3, C2:C10, C3:C4, C4:C5, C5:C9, C9:C10

SMILES: Cc1ccc(CCO)cc1


Positions:
O1 3.47 0.14 2.18
C2 2.59 0.50 2.92
O3 2.72 0.52 4.26
C4 1.24 0.99 2.49
C5 1.02 0.86 1.02
C6 -0.05 0.28 0.48
C7 -0.20 0.22 -0.99
O8 0.55 0.68 -1.81
O9 -1.33 -0.45 -1.32
C10 -1.53 -0.56 -2.72
C11 -2.78 -1.39 -2.91
F12 -3.03 -1.51 -4.22
F13 -2.65 -2.61 -2.40
F14 -3.85 -0.82 -2.35
H15 3.61 0.21 4.46
H16 0.47 0.45 3.06
H17 1.17 2.03 2.79
H18 1.79 1.25 0.36
H19 -0.84 -0.15 1.08
H20 -1.68 0.42 -3.17
H21 -0.70 -1.06 -3.20

Bonds of each atom but hydrogen, with their lengths:
O1: C2 1.20
C2: O1 1.20, O3 1.35, C4 1.50
O3: C2 1.35, H15 0.96
C4: C2 1.50, C5 1.49, H16 1.10, H17 1.08
C5: C4 1.49, C6 1.33, H18 1.09
C6: C5 1.33, C7 1.48, H19 1.08
C7: C6 1.48, O8 1.20, O9 1.35
O8: C7 1.20
O9: C7 1.35, C10 1.42
C10: O9 1.42, C11 1.51, H20 1.09, H21 1.08
C11: C10 1.51, F12 1.34, F13 1.33, F14 1.34
F12: C11 1.34
F13: C11 1.33
F14: C11 1.34

Double bonds: O1=C2, C5=C6, C7=O8

SMILES: O=C(O)C/C=C/C(=O)OCC(F)(F)F


Positions:
C1 0.90 -1.16 3.03
C2 0.19 -1.08 1.69
C3 1.17 -1.29 0.53
C4 0.47 -1.23 -0.82
Br5 1.78 -1.66 -2.22
C6 -0.18 0.08 -1.13
C7 -1.52 0.12 -1.50
C8 -2.17 1.33 -1.76
C9 -1.44 2.49 -1.64
F10 -2.05 3.66 -1.89
C11 -0.10 2.50 -1.29
C12 0.52 1.28 -1.04
H13 1.68 -0.41 3.11
H14 0.20 -1.01 3.86
H15 1.37 -2.14 3.17
H16 -0.29 -0.10 1.59
H17 -0.60 -1.83 1.64
H18 1.96 -0.53 0.57
H19 1.65 -2.26 0.63
H20 -0.26 -2.03 -0.90
H21 -2.08 -0.81 -1.58
H22 -3.21 1.37 -2.04
H23 0.43 3.43 -1.22
H24 1.57 1.27 -0.78

Bonds of each atom but hydrogen, with their lengths:
C1: C2 1.52, H13 1.09, H14 1.10, H15 1.10
C2: C1 1.52, C3 1.53, H16 1.10, H17 1.09
C3: C2 1.53, C4 1.52, H18 1.10, H19 1.09
C4: C3 1.52, Br5 1.96, C6 1.49, H20 1.09
Br5: C4 1.96
C6: C4 1.49, C7 1.39, C12 1.39
C7: C6 1.39, C8 1.40, H21 1.09
C8: C7 1.40, C9 1.38, H22 1.08
C9: C8 1.38, F10 1.34, C11 1.38
F10: C9 1.34
C11: C9 1.38, C12 1.39, H23 1.07
C12: C6 1.39, C11 1.39, H24 1.08

Aromatic bonds: C6:C7, C6:C12, C7:C8, C8:C9, C9:C11, C11:C12

SMILES: CCC[C@H](Br)c1ccc(F)cc1


Positions:
C1 -1.68 -1.82 -0.68
C2 -1.26 -1.16 0.39
C3 -0.07 -0.24 0.43
N4 0.53 -0.02 -0.87
C5 0.03 0.85 -1.78
C6 -1.17 1.47 -1.73
C7 -1.54 2.38 -2.82
C8 -2.89 3.04 -2.70
O9 -0.82 2.61 -3.77
C10 1.00 -0.74 1.38
C11 1.66 0.15 2.22
C12 2.68 -0.29 3.07
C13 3.01 -1.63 3.05
F14 3.99 -2.07 3.86
C15 2.38 -2.54 2.23
C16 1.36 -2.09 1.39
H17 -2.54 -2.47 -0.63
H18 -1.19 -1.71 -1.64
H19 -1.77 -1.27 1.34
H20 -0.41 0.73 0.80
H21 1.49 -0.30 -0.98
H22 0.66 1.04 -2.64
H23 -1.87 1.30 -0.93
H24 -3.67 2.28 -2.65
H25 -3.07 3.69 -3.55
H26 -2.95 3.62 -1.77
H27 1.39 1.19 2.22
H28 3.20 0.38 3.73
H29 2.67 -3.58 2.25
H30 0.84 -2.79 0.75

Bonds of each atom but hydrogen, with their lengths:
C1: C2 1.33, H17 1.08, H18 1.08
C2: C1 1.33, C3 1.50, H19 1.08
C3: C2 1.50, N4 1.45, C10 1.52, H20 1.09
N4: C3 1.45, C5 1.35, H21 1.01
C5: N4 1.35, C6 1.35, H22 1.08
C6: C5 1.35, C7 1.47, H23 1.08
C7: C6 1.47, C8 1.51, O9 1.21
C8: C7 1.51, H24 1.09, H25 1.09, H26 1.10
O9: C7 1.21
C10: C3 1.52, C11 1.39, C16 1.40
C11: C10 1.39, C12 1.40, H27 1.07
C12: C11 1.40, C13 1.38, H28 1.07
C13: C12 1.38, F14 1.35, C15 1.38
F14: C13 1.35
C15: C13 1.38, C16 1.40, H29 1.08
C16: C10 1.40, C15 1.40, H30 1.08

Double bonds: C1=C2, C5=C6, C7=O9
Aromatic bonds: C10:C11, C10:C16, C11:C12, C12:C13, C13:C15, C15:C16

SMILES: C=C[C@H](N/C=C/C(C)=O)c1ccc(F)cc1


Positions:
C1 -0.65 -0.98 -2.06
C2 -0.80 -0.08 -1.08
C3 -1.42 1.27 -1.27
C4 -0.36 -0.38 0.30
O5 0.29 -1.61 0.54
C6 1.08 -0.39 0.65
Si7 1.66 0.00 2.38
H8 -0.97 -0.75 -3.07
H9 -0.21 -1.94 -1.86
H10 -0.71 2.06 -1.00
H11 -1.71 1.42 -2.31
H12 -2.30 1.39 -0.64
H13 -1.06 -0.09 1.09
H14 1.75 -0.26 -0.19
H15 2.16 1.39 2.43
H16 0.50 -0.14 3.29
H17 2.74 -0.92 2.79

Bonds of each atom but hydrogen, with their lengths:
C1: C2 1.34, H8 1.08, H9 1.07
C2: C1 1.34, C3 1.50, C4 1.48
C3: C2 1.50, H10 1.10, H11 1.09, H12 1.09
C4: C2 1.48, O5 1.41, C6 1.48, H13 1.09
O5: C4 1.41, C6 1.46
C6: C4 1.48, O5 1.46, Si7 1.87, H14 1.08
Si7: C6 1.87, H15 1.48, H16 1.48, H17 1.48

Double bond: C1=C2

SMILES: C=C(C)[C@H]1O[C@@H]1[SiH3]